Reaction thermochemistry, calculated (isolated molecules, 298.15 K, from a machine-learned potential, ±3 kJ/mol)

reaction: ΔH (kJ/mol); ΔG (kJ/mol)
CCC=Cc1cccc(N(C)C)c1 + methane (C) ⇌ ethane (CC) + CC=Cc1cccc(N(C)C)c1: 10; 6
CCC=Cc1cccc(N(C)C)c1 + bromine (BrBr) ⇌ CCC(Br)C(Br)c1cccc(N(C)C)c1: -114; -61
CCC=Cc1cccc(N(C)C)c1 + chlorine (ClCl) ⇌ CC(Cl)C=Cc1cccc(N(C)C)c1 + hydrogen chloride (Cl): -131; -128
CCC=Cc1cccc(N(C)C)c1 + hydrogen bromide (Br) ⇌ CCCC(Br)c1cccc(N(C)C)c1: -64; -17
CCC=Cc1cccc(N(C)C)c1 + chlorine (ClCl) ⇌ CCC=Cc1cc(N(C)C)ccc1Cl + hydrogen chloride (Cl): -122; -119
CCC=Cc1cccc(N(C)C)c1 + hydrogen chloride (Cl) ⇌ CCCC(Cl)c1cccc(N(C)C)c1: -53; -6
CCC=Cc1cccc(N(C)C)c1 + 1,3-butadiene (C=CC=C) ⇌ CCC1CC=CCC1c1cccc(N(C)C)c1: -155; -90
CCC=Cc1cccc(N(C)C)c1 + chlorine (ClCl) ⇌ CCC=Cc1cccc(N(C)C)c1Cl + hydrogen chloride (Cl): -112; -106